Calculated tautomers (isolated molecules, 298.15 K, ±0.4 kcal/mol)

| tautomer A | tautomer B | ΔH (A to B) (kcal/mol) | ΔG (A to B) (kcal/mol) | B at equilibrium (%) |
| --- | --- | --- | --- | --- |
| O=C(F)CC1CCC1 | OC(F)=CC1CCC1 | 23.8 | 23.3 | <1 |